Computed tautomers (gas phase, 298.15 K, from a machine-learned potential, ±0.02 eV)

tautomer A: tautomer B | ΔH (A to B) (eV) | ΔG (A to B) (eV)
- Nc1ccc(C2C=C(O)NC2=O)cc1: Nc1ccc(C2CC(=O)NC2=O)cc1 | -1.031 | -1.013
- Nc1ccc(C2CC(=O)N=C2O)cc1: Nc1ccc(C2CC(=O)NC2=O)cc1 | -0.674 | -0.681
- Nc1ccc(-c2cc(O)[nH]c2O)cc1: Nc1ccc(C2CC(=O)NC2=O)cc1 | -1.414 | -1.372
- Nc1ccc(C2=C(O)N=C(O)C2)cc1: Nc1ccc(C2CC(=O)NC2=O)cc1 | -1.172 | -1.178
- O=C(O)Cc1cc(O)[nH]c1O: O=C(O)CC1CC(=O)NC1=O | -1.466 | -1.436
- OC(O)=CC1=C(O)N=C(O)C1: O=C(O)CC1CC(=O)NC1=O | -2.213 | -2.212
- O=C(O)CC1=C(O)N=C(O)C1: O=C(O)CC1CC(=O)NC1=O | -1.396 | -1.370
- O=C1N=C(O)CC1C=C(O)O: O=C(O)CC1CC(=O)NC1=O | -1.600 | -1.617
- O=C1N=C(O)CC1B(O)O: O=C1CC(B(O)O)C(=O)N1 | -0.660 | -0.667
- O=C1CC(B(O)O)C(O)=N1: O=C1CC(B(O)O)C(=O)N1 | -0.839 | -0.833
- O=C1CC(B(O)O)=C(O)N1: O=C1CC(B(O)O)C(=O)N1 | -0.682 | -0.679
- OB(O)c1cc(O)[nH]c1O: O=C1CC(B(O)O)C(=O)N1 | -1.307 | -1.282
- O=C1NC(O)=CC1Br: O=C1CC(Br)C(=O)N1 | -0.956 | -0.936
- OC1=NC(O)=C(Br)C1: O=C1CC(Br)C(=O)N1 | -1.355 | -1.358
- O=C1N=C(O)CC1Br: O=C1CC(Br)C(=O)N1 | -0.674 | -0.679
- O=C1CC(Br)C(O)=N1: O=C1CC(Br)C(=O)N1 | -0.678 | -0.681